Calculated bond strengths of C#Cc1csc(C#C)n1 (isolated molecules, 298.15 K, machine-learned potential, ±0.5 kcal/mol)

| bond | radicals formed | bond dissociation enthalpy (kcal/mol) |
| --- | --- | --- |
| C-C | [C]#C + C#Cc1n[c]cs1 | 140.0 |
| C-C | C#Cc1cs[c]n1 + [C]#C | 136.7 |
| C-H | [C]#Cc1csc(C#C)n1 + hydrogen atom ([H]) | 131.2 |
| C-H | C#Cc1[c]sc(C#C)n1 + hydrogen atom ([H]) | 119.1 |
| C-H | [C]#Cc1nc(C#C)cs1 + hydrogen atom ([H]) | 131.2 |